# Conformers (computed, gas phase, atoms numbered as in the SMILES, hydrogens last, machine-learned potential, ±0.004 eV)

## Br[C@@]12CC[C@@H]1[C@@H](NCc1ccccc1)C2

conformer: shape, relative energy (eV)
- 1: C5-C6-N7-C8 -65°; C6-N7-C8-C9 -68°; N7-C8-C9-C10 129°, 0.000
- 2: C5-C6-N7-C8 -77°; C6-N7-C8-C9 58°; N7-C8-C9-C10 -100°, 0.008
- 3: C5-C6-N7-C8 170°; C6-N7-C8-C9 72°; N7-C8-C9-C10 49°, 0.021
- 4: C5-C6-N7-C8 -88°; C6-N7-C8-C9 69°; N7-C8-C9-C10 66°, 0.025
- 5: C5-C6-N7-C8 -67°; C6-N7-C8-C9 176°; N7-C8-C9-C10 56°, 0.026

## Br[C@@]12CC[C@@H]1[C@H](NCc1ccccc1)C2

- 1: C5-C6-N7-C8 86°; C6-N7-C8-C9 -67°; N7-C8-C9-C10 -62°, 0.000
- 2: C5-C6-N7-C8 72°; C6-N7-C8-C9 -61°; N7-C8-C9-C10 106°, 0.009
- 3: C5-C6-N7-C8 59°; C6-N7-C8-C9 68°; N7-C8-C9-C10 51°, 0.028
- 4: C5-C6-N7-C8 70°; C6-N7-C8-C9 59°; N7-C8-C9-C10 77°, 0.031
- 5: C5-C6-N7-C8 75°; C6-N7-C8-C9 178°; N7-C8-C9-C10 -114°, 0.034

## Br[C@@]12CC[C@@H]3NCCCC[C@H]3[C@@H]1N2

- 1: differs in other angles, 0.000
- 2: differs in other angles, 0.127
- 3: differs in other angles, 0.191
- 4: differs in other angles, 0.203
- 5: differs in other angles, 0.228

## Br[C@@]12CCCC[C@@H]1[C@@H]1CCC[C@H]1S2

- 1: Br1 on C2 equatorial; S13 on C2 axial; C8 on C7 equatorial, 0.000
- 2: differs in other angles, 0.154
- 3: differs in other angles, 0.229